Reaction enthalpies from bond strengths (calculated, gas phase, 298.15 K, bond dissociation enthalpies in kJ/mol, from a machine-learned potential, ±3 kJ/mol):

CC(=O)c1cc2ccc(C(F)(F)F)cc2o1 + S (hydrogen sulfide) -> CS (methanethiol) + O=Cc1cc2ccc(C(F)(F)F)cc2o1
Broken: C-C in CC(=O)c1cc2ccc(C(F)(F)F)cc2o1 367.2, S-H in S (hydrogen sulfide) 380.5
Formed: C-S in CS (methanethiol) 311.1, C-H in O=Cc1cc2ccc(C(F)(F)F)cc2o1 383.7
ΔH = 747.7 - 694.8 = 52.9 kJ/mol

CC(=O)c1cc2ccc(C)cc2o1 + Br (hydrogen bromide) -> CC(=O)Br + Cc1ccc2ccoc2c1
Broken: C-C in CC(=O)c1cc2ccc(C)cc2o1 443.4, Br-H in Br (hydrogen bromide) 364.7
Formed: C-Br in CC(=O)Br 290.0, C-H in Cc1ccc2ccoc2c1 499.5
ΔH = 808.1 - 789.5 = 18.6 kJ/mol